# Dissociation curves of Fc1ccccc1 (fluorobenzene) and N#N (nitrogen), C···N (computed, gas phase, molecules kept rigid in the shapes that they have in contact, zero with the same shapes far apart, from a machine-learned potential, ±0.1 kcal/mol)

distance (Å): interaction energy (kcal/mol)
3.09: -0.5
3.29: -1.2
3.49: -1.4
3.69: -1.3
3.89: -1.2
4.19: -0.9
4.49: -0.7
4.99: -0.4
5.49: -0.2
6.49: -0.1
7.49: 0.0
9.49: 0.0